Calculated acidities (gas phase, 298.15 K, ±0.02 eV)

O=C(CCO)c1cccc(C(F)(F)F)c1

| ion formed | atom | deprotonation enthalpy (eV) |
| --- | --- | --- |
| O=C([CH-]CO)c1cccc(C(F)(F)F)c1 | C | 15.000 |
| O=C(CC[O-])c1cccc(C(F)(F)F)c1 | O | 15.572 |

C=CC(N)C(=O)NCO

| ion formed | atom | deprotonation enthalpy (eV) |
| --- | --- | --- |
| C=CC(N)C(=O)[N-]CO | N | 15.128 |
| C=C[C-](N)C(=O)NCO | C | 15.237 |
| C=CC(N)C(=O)NC[O-] | O | 15.750 |
| C=CC([NH-])C(=O)NCO | N | 16.185 |

NCC1CCN(C(N)=O)C(=O)C1

| ion formed | atom | deprotonation enthalpy (eV) |
| --- | --- | --- |
| NCC1[CH-]C(=O)N(C(N)=O)CC1 | C | 15.383 |
| [NH-]C(=O)N1CCC(CN)CC1=O | N | 15.615 |
| [NH-]CC1CCN(C(N)=O)C(=O)C1 | N | 16.502 |

CCC1CC(Br)CCC1N

| ion formed | atom | deprotonation enthalpy (eV) |
| --- | --- | --- |
| CCC1CC(Br)CCC1[NH-] | N | 16.705 |

O=P(O)(O)c1ncccc1O

| ion formed | atom | deprotonation enthalpy (eV) |
| --- | --- | --- |
| O=P([O-])(O)c1ncccc1O | O | 13.872 |